Bond dissociation enthalpy by substituent (calculated, isolated molecules, 298.15 K, ±0.5 kcal/mol)

{"substituent": "cyclopropyl", "molecule": "COC(=O)CCCCCC1CC1", "product": "COC(=O)[CH]CCCCC1CC1 + [H]", "bond_dissociation_enthalpy_kcal_per_mol": 94.4}
{"substituent": "aminomethyl", "molecule": "COC(=O)CCCCCCN", "product": "COC(=O)[CH]CCCCCN + [H]", "bond_dissociation_enthalpy_kcal_per_mol": 93.7}
{"substituent": "acetoxy", "molecule": "COC(=O)CCCCCOC(C)=O", "product": "COC(=O)[CH]CCCCOC(C)=O + [H]", "bond_dissociation_enthalpy_kcal_per_mol": 94.2}
{"substituent": "trifluoromethyl", "molecule": "COC(=O)CCCCCC(F)(F)F", "product": "COC(=O)[CH]CCCCC(F)(F)F + [H]", "bond_dissociation_enthalpy_kcal_per_mol": 94.6}
{"substituent": "H", "molecule": "CCCCCC(=O)OC", "product": "CCCC[CH]C(=O)OC + [H]", "bond_dissociation_enthalpy_kcal_per_mol": 93.8}
{"substituent": "ethynyl", "molecule": "C#CCCCCCC(=O)OC", "product": "C#CCCCC[CH]C(=O)OC + [H]", "bond_dissociation_enthalpy_kcal_per_mol": 94.2}
{"substituent": "benzyl", "molecule": "COC(=O)CCCCCCc1ccccc1", "product": "COC(=O)[CH]CCCCCc1ccccc1 + [H]", "bond_dissociation_enthalpy_kcal_per_mol": 93.7}
{"substituent": "nitro", "molecule": "COC(=O)CCCCC[N+](=O)[O-]", "product": "COC(=O)[CH]CCCC[N+](=O)[O-] + [H]", "bond_dissociation_enthalpy_kcal_per_mol": 94.5}
{"substituent": "methoxy", "molecule": "COCCCCCC(=O)OC", "product": "COCCCC[CH]C(=O)OC + [H]", "bond_dissociation_enthalpy_kcal_per_mol": 93.5}
{"substituent": "carboxy", "molecule": "COC(=O)CCCCCC(=O)O", "product": "COC(=O)[CH]CCCCC(=O)O + [H]", "bond_dissociation_enthalpy_kcal_per_mol": 93.8}
{"substituent": "mercapto", "molecule": "COC(=O)CCCCCS", "product": "COC(=O)[CH]CCCCS + [H]", "bond_dissociation_enthalpy_kcal_per_mol": 94.2}
{"substituent": "vinyl", "molecule": "C=CCCCCCC(=O)OC", "product": "C=CCCCC[CH]C(=O)OC + [H]", "bond_dissociation_enthalpy_kcal_per_mol": 93.4}
{"substituent": "isopropyl", "molecule": "COC(=O)CCCCCC(C)C", "product": "COC(=O)[CH]CCCCC(C)C + [H]", "bond_dissociation_enthalpy_kcal_per_mol": 94.0}
{"substituent": "carbamoyl", "molecule": "COC(=O)CCCCCC(N)=O", "product": "COC(=O)[CH]CCCCC(N)=O + [H]", "bond_dissociation_enthalpy_kcal_per_mol": 94.2}
{"substituent": "acetamido", "molecule": "COC(=O)CCCCCNC(C)=O", "product": "COC(=O)[CH]CCCCNC(C)=O + [H]", "bond_dissociation_enthalpy_kcal_per_mol": 94.1}
{"substituent": "formyl", "molecule": "COC(=O)CCCCCC=O", "product": "COC(=O)[CH]CCCCC=O + [H]", "bond_dissociation_enthalpy_kcal_per_mol": 94.5}
{"substituent": "chloro", "molecule": "COC(=O)CCCCCCl", "product": "COC(=O)[CH]CCCCCl + [H]", "bond_dissociation_enthalpy_kcal_per_mol": 94.3}
{"substituent": "methylsulfonyl", "molecule": "COC(=O)CCCCCS(C)(=O)=O", "product": "COC(=O)[CH]CCCCS(C)(=O)=O + [H]", "bond_dissociation_enthalpy_kcal_per_mol": 94.0}
{"substituent": "amino", "molecule": "COC(=O)CCCCCN", "product": "COC(=O)[CH]CCCCN + [H]", "bond_dissociation_enthalpy_kcal_per_mol": 94.8}
{"substituent": "bromo", "molecule": "COC(=O)CCCCCBr", "product": "COC(=O)[CH]CCCCBr + [H]", "bond_dissociation_enthalpy_kcal_per_mol": 94.3}